Vibrations (computed, gas phase, harmonic)

O=C(O)[C@H]1C[C@@H](C2CC2)CO1, C8H12O3

Harmonic vibrations (cm^-1): 43, 71, 84, 118, 186, 250, 303, 334, 348, 450, 493, 566, 672, 720, 756, 764, 784, 834, 838, 850, 922, 929, 950, 959, 996, 1023, 1038, 1052, 1078, 1094, 1121, 1141, 1158, 1201, 1206, 1233, 1234, 1248, 1276, 1309, 1324, 1335, 1353, 1386, 1418, 1450, 1475, 1499, 1520, 1528, 1847, 3036, 3063, 3068, 3080, 3117, 3140, 3142, 3147, 3158, 3230, 3243, 3646
Zero-point energy: 122.7 kcal/mol
Entropy at 298.15 K (vibrations below 60 cm^-1 counted as 60): 417.8 J/(mol K)
Rotational constants (GHz): 1.638, 0.876, 0.751

O=C(Nc1[nH]cc2ccncc12)c1ccoc1, C12H9N3O2

Harmonic vibrations (cm^-1): 29, 45, 68, 72, 160, 181, 209, 226, 238, 331, 338, 427, 458, 463, 505, 568, 586, 606, 607, 620, 632, 684, 738, 748, 753, 768, 774, 781, 816, 848, 862, 888, 892, 910, 926, 974, 979, 1028, 1051, 1072, 1108, 1130, 1187, 1201, 1211, 1254, 1261, 1270, 1323, 1354, 1381, 1401, 1416, 1440, 1490, 1502, 1541, 1548, 1579, 1623, 1633, 1670, 1710, 3120, 3185, 3204, 3250, 3284, 3294, 3300, 3574, 3657
Zero-point energy: 122.9 kcal/mol
Entropy at 298.15 K (vibrations below 60 cm^-1 counted as 60): 481.3 J/(mol K)
Rotational constants (GHz): 1.366, 0.223, 0.192

C=CC[C@H]1C(=O)N[C@H]1C=O, C7H9NO2

Harmonic vibrations (cm^-1): 48, 69, 90, 119, 153, 249, 261, 281, 389, 411, 444, 538, 639, 689, 694, 768, 801, 910, 938, 947, 954, 979, 1009, 1027, 1097, 1113, 1154, 1174, 1197, 1250, 1271, 1308, 1329, 1359, 1377, 1396, 1415, 1463, 1492, 1694, 1776, 1863, 2969, 3038, 3055, 3081, 3100, 3140, 3147, 3237, 3616
Zero-point energy: 95.1 kcal/mol
Entropy at 298.15 K (vibrations below 60 cm^-1 counted as 60): 415.8 J/(mol K)
Rotational constants (GHz): 1.842, 1.113, 0.802

C=CC[C@H]1C(=O)N[C@@H]1C=O, C7H9NO2

Harmonic vibrations (cm^-1): 62, 69, 82, 83, 152, 219, 265, 341, 384, 415, 457, 497, 519, 635, 754, 775, 837, 864, 941, 946, 949, 1025, 1031, 1049, 1091, 1120, 1157, 1174, 1214, 1232, 1284, 1299, 1323, 1338, 1366, 1384, 1411, 1460, 1484, 1696, 1782, 1862, 2923, 3041, 3080, 3090, 3100, 3141, 3155, 3236, 3616
Zero-point energy: 94.9 kcal/mol
Entropy at 298.15 K (vibrations below 60 cm^-1 counted as 60): 420.8 J/(mol K)
Rotational constants (GHz): 1.590, 1.103, 0.770